## Conformers of CP(C)[C@H]1CC[C@H](c2ccc(C(F)(F)F)cc2)C1, calculated (gas phase, atoms numbered as in the SMILES, hydrogens last, ±0.4 kJ/mol)

{"conformer": "1", "shape": "C1-P2-C4-C5 67°; C6-C7-C8-C9 -59°; C10-C11-C12-F13 -98°", "energy_above_the_lowest_kj_per_mol": 0.00}
{"conformer": "2", "shape": "C1-P2-C4-C5 72°; C6-C7-C8-C9 167°; C10-C11-C12-F13 -75°", "energy_above_the_lowest_kj_per_mol": 1.78}
{"conformer": "3", "shape": "C1-P2-C4-C5 176°; C6-C7-C8-C9 -101°; C10-C11-C12-F13 -93°", "energy_above_the_lowest_kj_per_mol": 2.27}
{"conformer": "4", "shape": "C1-P2-C4-C5 177°; C6-C7-C8-C9 -103°; C10-C11-C12-F13 -20°", "energy_above_the_lowest_kj_per_mol": 2.35}
{"conformer": "5", "shape": "C1-P2-C4-C5 173°; C6-C7-C8-C9 -52°; C10-C11-C12-F13 -34°", "energy_above_the_lowest_kj_per_mol": 4.18}